## Computed reaction energies (gas phase, 298.15 K, ±0.7 kcal/mol)

reaction	reaction enthalpy (kcal/mol)	Gibbs energy of reaction (kcal/mol)
CC(C)c1cc(S)cc(S)n1 + C = CC + CCc1cc(S)cc(S)n1	4.3	3.1
CC(C)c1cc(S)cc(S)n1 + ClCl = CC(C)c1nc(S)cc(S)c1Cl + Cl	-27.6	-26.8
CC(C)c1cc(S)cc(S)n1 + O[N+](=O)[O-] = CC(C)c1cc(S)c([N+](=O)[O-])c(S)n1 + O	-23.9	-21.7
CC(C)c1cc(S)cc(S)n1 + ClCl = CC(C)(Cl)c1cc(S)cc(S)n1 + Cl	-31.2	-30.0